Conformers of C[C@@H](Cn1ccc(S(N)(=O)=O)n1)c1ccc(CO)cc1, computed (isolated molecules, atoms numbered as in the SMILES, hydrogens last, ±0.4 kJ/mol)

conformer,shape,energy above the lowest (kJ/mol)
1,C1-C2-C3-N4 176°; C2-C3-N4-C5 72°; C6-C7-S8-N9 -165°; C7-S8-N9-H29 -59°; C1-C2-C13-C14 140°; hydrogen bond N9-H···O18 2.00 Å,0.00
2,C1-C2-C3-N4 74°; C2-C3-N4-C5 97°; C6-C7-S8-N9 135°; C7-S8-N9-H29 -65°; C1-C2-C13-C14 143°,12.71
3,C1-C2-C3-N4 74°; C2-C3-N4-C5 97°; C6-C7-S8-N9 128°; C7-S8-N9-H29 64°; C1-C2-C13-C14 144°,13.05
4,C1-C2-C3-N4 73°; C2-C3-N4-C5 93°; C6-C7-S8-N9 -158°; C7-S8-N9-H29 65°; C1-C2-C13-C14 144°,16.92
5,C1-C2-C3-N4 -57°; C2-C3-N4-C5 -76°; C6-C7-S8-N9 -135°; C7-S8-N9-H29 64°; C1-C2-C13-C14 -54°,18.94